**Computed bond lengths and angles (gas phase, atoms numbered as in the SMILES, hydrogens last)**

**CN(C)[C@H]1CCO[C@H]1[C@H](O)C1CCC1**

bond	length (Å)
C1-N2	1.451
N2-C3	1.455
N2-C4	1.461
C4-C5	1.546
C5-C6	1.539
C6-O7	1.427
O7-C8	1.427
C8-C9	1.513
C9-O10	1.423
C9-C11	1.510
C11-C12	1.544
C12-C13	1.545
C13-C14	1.545
C8-C4	1.527
C14-C11	1.547
C1-H15	1.089
C1-H16	1.089
C1-H17	1.101
C3-H18	1.086
C3-H19	1.089
C3-H20	1.101
C4-H21	1.090
C5-H22	1.088
C5-H23	1.088
C6-H24	1.088
C6-H25	1.092
C8-H26	1.100
C9-H27	1.094
O10-H28	0.961
C11-H29	1.091
C12-H30	1.088
C12-H31	1.088
C13-H32	1.089
C13-H33	1.087
C14-H34	1.089
C14-H35	1.089

angle	value (degrees)
C1-N2-C3	109.8
C1-N2-C4	110.9
C3-N2-C4	114.9
N2-C4-C5	116.1
N2-C4-C8	113.9
C5-C4-C8	100.9
C4-C5-C6	104.5
C5-C6-O7	106.9
C6-O7-C8	107.1
O7-C8-C9	108.6
O7-C8-C4	105.0
C9-C8-C4	117.9
C8-C9-O10	109.1
C8-C9-C11	111.0

**CN(C)[C@H]1CCO[C@H]1[C@@H](O)C1CCC1**

bond	length (Å)
C1-N2	1.462
N2-C3	1.457
N2-C4	1.461
C4-C5	1.527
C5-C6	1.533
C6-O7	1.433
O7-C8	1.422
C8-C9	1.533
C9-O10	1.416
C9-C11	1.511
C11-C12	1.544
C12-C13	1.545
C13-C14	1.545
C8-C4	1.538
C14-C11	1.547
C1-H15	1.088
C1-H16	1.087
C1-H17	1.099
C3-H18	1.086
C3-H19	1.088
C3-H20	1.100
C4-H21	1.103
C5-H22	1.087
C5-H23	1.090
C6-H24	1.089
C6-H25	1.091
C8-H26	1.091
C9-H27	1.100
O10-H28	0.970
C11-H29	1.090
C12-H30	1.088
C12-H31	1.088
C13-H32	1.088
C13-H33	1.089
C14-H34	1.089
C14-H35	1.088

angle	value (degrees)
C1-N2-C3	108.9
C1-N2-C4	109.6
C3-N2-C4	111.3
N2-C4-C5	114.9
N2-C4-C8	115.5
C5-C4-C8	100.9
C4-C5-C6	102.6
C5-C6-O7	107.0
C6-O7-C8	108.4
O7-C8-C9	110.0
O7-C8-C4	102.3
C9-C8-C4	115.2
C8-C9-O10	111.5
C8-C9-C11	110.3

**CN(C)[C@H]1CCO[C@@H]1[C@H](O)C1CCC1**

bond	length (Å)
C1-N2	1.455
N2-C3	1.456
N2-C4	1.460
C4-C5	1.532
C5-C6	1.523
C6-O7	1.434
O7-C8	1.422
C8-C9	1.520
C9-O10	1.420
C9-C11	1.510
C11-C12	1.546
C12-C13	1.545
C13-C14	1.545
C8-C4	1.528
C14-C11	1.545
C1-H15	1.098
C1-H16	1.088
C1-H17	1.089
C3-H18	1.088
C3-H19	1.097
C3-H20	1.087
C4-H21	1.095
C5-H22	1.088
C5-H23	1.090
C6-H24	1.089
C6-H25	1.092
C8-H26	1.097
C9-H27	1.099
O10-H28	0.971
C11-H29	1.090
C12-H30	1.089
C12-H31	1.088
C13-H32	1.089
C13-H33	1.088
C14-H34	1.088
C14-H35	1.088

angle	value (degrees)
C1-N2-C3	109.9
C1-N2-C4	111.2
C3-N2-C4	114.4
N2-C4-C5	120.0
N2-C4-C8	114.0
C5-C4-C8	101.3
C4-C5-C6	100.7
C5-C6-O7	106.7
C6-O7-C8	110.0
O7-C8-C9	110.4
O7-C8-C4	104.6
C9-C8-C4	113.4
C8-C9-O10	109.1
C8-C9-C11	111.8

**CN(C)[C@H]1CCO[C@@H]1[C@@H](O)C1CCC1**

bond	length (Å)
C1-N2	1.451
N2-C3	1.452
N2-C4	1.455
C4-C5	1.541
C5-C6	1.516
C6-O7	1.425
O7-C8	1.434
C8-C9	1.521
C9-O10	1.417
C9-C11	1.511
C11-C12	1.546
C12-C13	1.545
C13-C14	1.545
C8-C4	1.539
C14-C11	1.545
C1-H15	1.089
C1-H16	1.101
C1-H17	1.089
C3-H18	1.099
C3-H19	1.089
C3-H20	1.088
C4-H21	1.094
C5-H22	1.088
C5-H23	1.089
C6-H24	1.087
C6-H25	1.096
C8-H26	1.090
C9-H27	1.101
O10-H28	0.962
C11-H29	1.092
C12-H30	1.089
C12-H31	1.088
C13-H32	1.089
C13-H33	1.087
C14-H34	1.088
C14-H35	1.088

angle	value (degrees)
C1-N2-C3	110.1
C1-N2-C4	111.6
C3-N2-C4	114.5
N2-C4-C5	118.7
N2-C4-C8	112.7
C5-C4-C8	103.4
C4-C5-C6	101.3
C5-C6-O7	104.3
C6-O7-C8	107.7
O7-C8-C9	109.3
O7-C8-C4	107.0
C9-C8-C4	113.1
C8-C9-O10	109.5
C8-C9-C11	111.4

**CC(=O)N/C(C#Cc1n[nH]c(N)n1)=N\O**

bond	length (Å)
C1-C2	1.501
C2=O3	1.212
C2-N4	1.391
N4-C5	1.381
C5-C6	1.425
C6#C7	1.207
C7-C8	1.421
C8:N9	1.321
N9:N10	1.360
N10:C11	1.347
C11-N12	1.375
C11:N13	1.315
C5=N14	1.293
N14-O15	1.404
N13:C8	1.371
C1-H16	1.087
C1-H17	1.087
C1-H18	1.084
N4-H19	1.010
N10-H20	1.003
N12-H21	1.007
N12-H22	1.007
O15-H23	0.959

angle	value (degrees)
C1-C2-O3	122.4
C1-C2-N4	120.0
O3-C2-N4	117.5
C2-N4-C5	133.3
N4-C5-C6	122.4
N4-C5-N14	122.2
C6-C5-N14	115.4
C5-C6-C7	179.0
C6-C7-C8	175.8
C7-C8-N9	122.5
C7-C8-N13	122.0
N9-C8-N13	115.5
C8-N9-N10	101.5
N9-N10-C11	110.4

**CN(C)[C@@H]1C=C[C@@H]([N+](=O)[O-])C=C1**

bond	length (Å)
C1-N2	1.451
N2-C3	1.454
N2-C4	1.469
C4-C5	1.497
C5=C6	1.331
C6-C7	1.489
C7-N8	1.527
N8=O9	1.217
N8-O10	1.221
C7-C11	1.496
C11=C12	1.332
C12-C4	1.503
C1-H13	1.089
C1-H14	1.089
C1-H15	1.100
C3-H16	1.099
C3-H17	1.088
C3-H18	1.089
C4-H19	1.096
C5-H20	1.082
C6-H21	1.081
C7-H22	1.091
C11-H23	1.082
C12-H24	1.083

angle	value (degrees)
C1-N2-C3	110.8
C1-N2-C4	112.5
C3-N2-C4	112.9
N2-C4-C5	109.6
N2-C4-C12	114.3
C5-C4-C12	112.2
C4-C5-C6	124.4
C5-C6-C7	122.5
C6-C7-N8	110.7
C6-C7-C11	114.3
N8-C7-C11	107.2
C7-N8-O9	118.5
C7-N8-O10	115.8
O9-N8-O10	125.7